Conformers of CC(=O)Nc1oc(C)cc1C(=O)O (calculated, gas phase, atoms numbered as in the SMILES, hydrogens last, ±0.1 kcal/mol):

| conformer | shape | ΔE (kcal/mol) |
| --- | --- | --- |
| 1 | C1-C2-N4-C5 178°; C2-N4-C5-O6 1°; C9-C10-C11-O12 180°; C10-C11-O13-H22 180°; hydrogen bond N4-H···O12 2.04 Å | 0.00 |
| 2 | C1-C2-N4-C5 -1°; C2-N4-C5-O6 1°; C9-C10-C11-O12 180°; C10-C11-O13-H22 -180°; hydrogen bond N4-H···O12 2.09 Å | 0.04 |
| 3 | C1-C2-N4-C5 0°; C2-N4-C5-O6 -1°; C9-C10-C11-O12 0°; C10-C11-O13-H22 180° | 1.74 |
| 4 | C1-C2-N4-C5 178°; C2-N4-C5-O6 -1°; C9-C10-C11-O12 0°; C10-C11-O13-H22 -180° | 2.70 |
| 5 | C1-C2-N4-C5 -177°; C2-N4-C5-O6 0°; C9-C10-C11-O12 -180°; C10-C11-O13-H22 0°; hydrogen bond N4-H···O12 1.99 Å | 4.77 |